Computed geometry (isolated molecules, Å, at the energy minimum):

CS(=O)(=O)CC(O)(O)c1ccc(C(F)(F)F)cc1, C10H11F3O4S

29
C10H11F3O4S
C -1.02 -4.12 -0.05
S -0.76 -3.14 -1.50
O -1.91 -3.28 -2.34
O 0.55 -3.46 -2.03
C -0.72 -1.45 -0.94
C 0.59 -0.99 -0.30
O 0.75 -1.79 0.85
O 1.68 -1.11 -1.16
C 0.47 0.48 0.08
C 1.00 1.47 -0.74
C 0.85 2.81 -0.40
C 0.17 3.16 0.76
C 0.05 4.60 1.17
F 0.14 5.42 0.12
F -1.12 4.85 1.78
F 1.02 4.95 2.03
C -0.37 2.17 1.58
C -0.22 0.83 1.24
H -1.03 -5.15 -0.41
H -1.97 -3.85 0.38
H -0.20 -3.95 0.64
H -1.56 -1.30 -0.27
H -0.90 -0.87 -1.85
H 1.62 -1.57 1.22
H 1.62 -2.00 -1.56
H 1.53 1.19 -1.63
H 1.27 3.58 -1.03
H -0.90 2.45 2.48
H -0.62 0.06 1.88

Rotational constants (GHz): 1.119, 0.142, 0.141

O=[N+]([O-])c1ccc([SiH2]OCc2ccco2)cc1, C11H11NO4Si

28
C11H11NO4Si
O -4.43 1.45 0.46
N -3.59 1.74 -0.39
O -3.62 2.75 -1.07
C -2.47 0.82 -0.58
C -2.41 -0.33 0.19
C -1.34 -1.19 0.00
C -0.34 -0.92 -0.93
Si 1.10 -2.09 -1.17
O 2.55 -1.33 -1.15
C 3.16 -0.82 0.03
C 2.22 0.00 0.84
C 1.55 -0.24 1.99
C 0.71 0.90 2.21
C 0.95 1.74 1.18
O 1.87 1.22 0.33
C -0.44 0.26 -1.69
C -1.50 1.13 -1.53
H -3.19 -0.53 0.91
H -1.27 -2.08 0.61
H 1.00 -3.11 -0.10
H 1.03 -2.72 -2.50
H 4.01 -0.22 -0.30
H 3.52 -1.64 0.65
H 1.63 -1.12 2.60
H 0.03 1.07 3.03
H 0.56 2.71 0.91
H 0.33 0.50 -2.42
H -1.59 2.04 -2.10

Rotational constants (GHz): 0.800, 0.290, 0.255

COCC[C@H](CN)c1ccc(C)cc1, C12H19NO

33
C12H19NO
C -3.11 -1.10 -3.10
O -3.09 -0.21 -2.01
C -2.07 -0.55 -1.09
C -2.10 0.45 0.04
C -1.10 0.12 1.15
C -1.24 1.11 2.31
N -0.39 0.87 3.47
C 0.33 0.08 0.65
C 1.09 -1.08 0.74
C 2.41 -1.12 0.28
C 3.00 0.01 -0.29
C 4.43 -0.02 -0.75
C 2.23 1.17 -0.38
C 0.92 1.21 0.08
H -3.28 -2.13 -2.76
H -3.92 -0.80 -3.75
H -2.17 -1.07 -3.66
H -2.25 -1.57 -0.70
H -1.10 -0.56 -1.58
H -3.10 0.48 0.46
H -1.89 1.44 -0.36
H -1.33 -0.88 1.54
H -1.04 2.12 1.94
H -2.28 1.10 2.65
H 0.58 0.87 3.18
H -0.58 -0.04 3.86
H 0.65 -1.97 1.17
H 2.98 -2.04 0.36
H 4.57 0.66 -1.60
H 4.72 -1.02 -1.06
H 5.10 0.30 0.04
H 2.67 2.06 -0.82
H 0.36 2.12 -0.01

Rotational constants (GHz): 0.777, 0.420, 0.309

OC[C@H]1CN(c2ccccc2)CCO1, C11H15NO2

29
C11H15NO2
O -1.62 -0.22 -4.37
C -1.86 -0.04 -2.99
C -0.58 -0.05 -2.20
C -0.80 0.14 -0.72
N 0.46 0.01 0.00
C 0.42 0.41 1.36
C -0.03 1.70 1.68
C -0.05 2.14 2.99
C 0.40 1.31 4.02
C 0.85 0.04 3.71
C 0.86 -0.42 2.40
C 1.08 -1.28 -0.28
C 1.26 -1.43 -1.77
O 0.02 -1.32 -2.45
H -1.05 -0.99 -4.44
H -2.53 -0.82 -2.60
H -2.36 0.92 -2.88
H 0.09 0.74 -2.57
H -1.53 -0.61 -0.36
H -1.22 1.13 -0.54
H -0.34 2.37 0.89
H -0.39 3.14 3.21
H 0.39 1.66 5.05
H 1.20 -0.62 4.50
H 1.21 -1.42 2.19
H 2.05 -1.32 0.20
H 0.47 -2.11 0.10
H 1.66 -2.41 -2.01
H 1.95 -0.66 -2.14

Rotational constants (GHz): 1.803, 0.342, 0.298

C=CO[C@H](/C=C/C(N)=O)CC#N, C8H10N2O2

22
C8H10N2O2
C -0.01 -2.30 1.25
C -1.16 -1.77 0.81
O -1.34 -0.88 -0.19
C -0.22 -0.59 -1.01
C 0.70 0.44 -0.43
C 0.47 1.11 0.70
C 1.46 2.12 1.17
N 1.14 2.72 2.34
O 2.47 2.40 0.55
C -0.79 -0.07 -2.33
C -1.56 -1.10 -3.03
N -2.14 -1.93 -3.58
H -0.06 -3.02 2.05
H 0.95 -2.05 0.84
H -2.11 -2.03 1.25
H 0.34 -1.51 -1.20
H 1.61 0.66 -0.98
H -0.41 0.91 1.29
H 1.78 3.39 2.73
H 0.33 2.45 2.87
H -1.44 0.78 -2.12
H 0.01 0.27 -2.98

Rotational constants (GHz): 1.561, 0.476, 0.397

C=CO[C@H](/C=C\C(N)=O)CC#N, C8H10N2O2

22
C8H10N2O2
C -1.06 -2.99 -0.62
C -1.83 -1.99 -1.05
O -1.62 -0.66 -0.96
C -0.40 -0.23 -0.36
C -0.64 1.19 0.05
C 0.01 1.86 1.01
C 1.10 1.28 1.83
N 1.48 2.04 2.89
O 1.63 0.20 1.58
C 0.76 -0.35 -1.36
C 0.60 0.57 -2.49
N 0.46 1.31 -3.37
H -1.40 -4.00 -0.76
H -0.11 -2.85 -0.12
H -2.77 -2.18 -1.54
H -0.16 -0.85 0.50
H -1.42 1.69 -0.51
H -0.27 2.89 1.20
H 0.98 2.87 3.14
H 2.17 1.67 3.51
H 1.69 -0.11 -0.84
H 0.82 -1.36 -1.74

Rotational constants (GHz): 1.247, 0.612, 0.494